# Computed enthalpies of homolysis of Nc1cc(F)nc(Br)n1 (isolated molecules, 298.15 K, ±0.02 eV)

| bond | radicals formed | enthalpy of homolysis (eV) |
| --- | --- | --- |
| C-Br | Nc1cc(F)n[c]n1 + [Br] | 3.373 |
| N-H | [NH]c1cc(F)nc(Br)n1 + [H] | 4.446 |
| C-N | [NH2] + Fc1c[c]nc(Br)n1 | 4.798 |
| C-H | Nc1[c]c(F)nc(Br)n1 + [H] | 5.082 |
| C-F | Nc1c[c]nc(Br)n1 + [F] | 5.506 |